Calculated vibrations (isolated molecules, harmonic)

**CC(=O)/C(=N\O)[C@H]1C[C@](C)([Si](C)(C)C)C[C@H]1C(F)F, C13H23F2NO2Si**

Vibrational wavenumbers, cm⁻¹: 35, 44, 49, 62, 64, 83, 108, 114, 141, 146, 155, 170, 182, 189, 203, 206, 213, 222, 228, 235, 260, 272, 289, 297, 328, 344, 360, 382, 404, 432, 464, 470, 516, 570, 579, 636, 658, 677, 682, 695, 696, 714, 757, 763, 770, 786, 820, 855, 860, 861, 874, 929, 946, 971, 997, 1002, 1024, 1047, 1049, 1073, 1090, 1113, 1132, 1155, 1168, 1199, 1225, 1264, 1273, 1281, 1288, 1288, 1295, 1309, 1318, 1342, 1373, 1380, 1397, 1408, 1414, 1419, 1434, 1459, 1461, 1461, 1467, 1470, 1472, 1478, 1482, 1500, 1503, 1511, 1512, 1682, 1741, 3019, 3023, 3026, 3027, 3031, 3047, 3048, 3061, 3067, 3081, 3091, 3091, 3096, 3098, 3103, 3106, 3107, 3108, 3111, 3113, 3144, 3167, 3842
Zero-point energy: 911 kJ/mol
Entropy at 298.15 K (vibrations below 60 cm^-1 counted as 60): 659.7 J/(mol K)
Rotational constants (GHz): 0.572, 0.218, 0.202

**CC(=O)/C(=N\O)[C@H]1C[C@](C)([Si](C)(C)C)C[C@@H]1C(F)F, C13H23F2NO2Si**

Vibrational wavenumbers, cm⁻¹: 14, 39, 49, 51, 62, 65, 78, 120, 134, 148, 150, 150, 160, 169, 170, 193, 212, 218, 228, 264, 264, 268, 288, 300, 318, 329, 344, 378, 402, 424, 463, 488, 493, 534, 568, 601, 632, 678, 686, 696, 697, 699, 714, 759, 764, 769, 852, 860, 861, 873, 889, 939, 960, 965, 1004, 1020, 1035, 1045, 1075, 1094, 1096, 1130, 1143, 1167, 1170, 1174, 1235, 1245, 1281, 1287, 1289, 1292, 1295, 1312, 1323, 1344, 1362, 1373, 1386, 1396, 1410, 1417, 1453, 1458, 1460, 1461, 1468, 1470, 1471, 1478, 1482, 1497, 1505, 1507, 1510, 1678, 1745, 3008, 3014, 3025, 3026, 3027, 3029, 3047, 3060, 3069, 3082, 3085, 3097, 3102, 3103, 3105, 3107, 3108, 3108, 3111, 3113, 3144, 3166, 3841
Zero-point energy: 909 kJ/mol
Entropy at 298.15 K (vibrations below 60 cm^-1 counted as 60): 671.6 J/(mol K)
Rotational constants (GHz): 0.505, 0.216, 0.188

**CC(=O)/C(=N/O)Oc1nc([C@](O)(OB(O)O)C(N)=O)n[nH]1, C7H10BN5O8**

Vibrational wavenumbers, cm⁻¹: 12, 28, 42, 45, 51, 61, 71, 83, 92, 123, 141, 179, 199, 213, 245, 259, 301, 325, 348, 365, 383, 401, 418, 425, 445, 465, 477, 504, 514, 514, 526, 529, 550, 559, 632, 638, 641, 660, 681, 691, 716, 746, 789, 800, 891, 901, 971, 988, 1023, 1033, 1044, 1053, 1087, 1097, 1120, 1148, 1150, 1185, 1193, 1314, 1342, 1362, 1403, 1409, 1416, 1423, 1459, 1472, 1473, 1478, 1503, 1567, 1605, 1632, 1708, 1773, 1785, 3057, 3136, 3175, 3590, 3619, 3680, 3724, 3811, 3828, 3891
Zero-point energy: 571 kJ/mol
Entropy at 298.15 K (vibrations below 60 cm^-1 counted as 60): 631.8 J/(mol K)
Rotational constants (GHz): 0.517, 0.188, 0.175

**CC(=O)/C(=N/O)c1cc(C#Cc2ncnc(F)n2)ccc1C#N, C15H8FN5O2**

Vibrational wavenumbers, cm⁻¹: 12, 24, 26, 45, 49, 83, 86, 94, 114, 122, 161, 182, 196, 198, 224, 259, 273, 280, 313, 377, 417, 426, 448, 457, 480, 495, 507, 513, 536, 558, 584, 591, 593, 604, 644, 671, 702, 738, 740, 758, 800, 838, 854, 897, 920, 960, 986, 1002, 1017, 1018, 1019, 1048, 1053, 1141, 1179, 1186, 1222, 1238, 1293, 1297, 1305, 1335, 1354, 1393, 1406, 1428, 1460, 1463, 1470, 1478, 1533, 1573, 1597, 1613, 1647, 1676, 1753, 2281, 2296, 3061, 3136, 3172, 3206, 3206, 3214, 3219, 3822
Zero-point energy: 548 kJ/mol
Entropy at 298.15 K (vibrations below 60 cm^-1 counted as 60): 625.0 J/(mol K)
Rotational constants (GHz): 0.580, 0.094, 0.085

**CC(=O)/C(=N/O)c1nc(C(N)=O)no1, C6H6N4O4**

Vibrational wavenumbers, cm⁻¹: 23, 44, 50, 103, 116, 132, 187, 212, 263, 264, 300, 307, 359, 427, 489, 511, 528, 552, 598, 615, 657, 664, 694, 763, 809, 836, 943, 956, 1008, 1039, 1048, 1084, 1105, 1134, 1272, 1305, 1338, 1406, 1456, 1469, 1478, 1529, 1545, 1587, 1614, 1629, 1761, 1794, 3063, 3139, 3174, 3296, 3601, 3742
Zero-point energy: 359 kJ/mol
Entropy at 298.15 K (vibrations below 60 cm^-1 counted as 60): 479.3 J/(mol K)
Rotational constants (GHz): 1.584, 0.399, 0.320